One bond to hydrogen stretched or pressed: calculated positions (Å) and forces (eV/Å, ±0.009); atoms in the order of the SMILES, hydrogens last

molecule,bond,relaxed length (Å),length (Å),"force on H, away from its neighbour (eV/Å)",energy above the relaxed shape (eV)
C=CO[C@H](/C=C/CC(=O)O)[C@H]1CO1,C1–H14,1.07,0.99,3.94,0.16
CS(=O)(=O)c1ccnc(Cl)n1,C1–H13,1.08,1.19,-2.72,0.16

**C=CO[C@H](/C=C/CC(=O)O)[C@H]1CO1**

atom,x (Å),y (Å),z (Å),Fx (eV/Å),Fy (eV/Å),Fz (eV/Å)
C1,0.45,-2.61,-0.78,-2.92,-2.38,-0.45
C2,-0.79,-2.21,-1.07,-0.07,-0.07,-0.01
O3,-1.22,-0.94,-1.30,0.01,-0.02,0.01
C4,-0.24,0.08,-1.41,-0.01,-0.02,0.01
C5,0.22,0.59,-0.07,0.00,0.00,0.03
C6,-0.30,0.24,1.10,0.00,0.00,-0.03
C7,0.16,0.81,2.40,-0.01,-0.01,0.00
C8,0.59,-0.24,3.39,0.01,0.05,0.00
O9,0.46,-1.43,3.26,-0.01,-0.04,-0.01
O10,1.13,0.32,4.49,0.01,0.00,0.01
C11,-0.88,1.19,-2.19,0.00,-0.01,0.01
C12,-0.06,2.09,-3.00,0.00,0.00,0.01
O13,-0.84,1.06,-3.61,0.00,0.00,-0.01
H14,1.21,-1.99,-0.67,3.04,2.47,0.47
H15,0.62,-3.67,-0.64,-0.06,0.00,-0.01
H16,-1.61,-2.90,-1.16,-0.01,0.01,0.00
H17,0.61,-0.30,-1.98,0.01,0.00,0.00
H18,1.02,1.32,-0.11,0.00,0.00,0.00
H19,-1.08,-0.51,1.14,0.01,0.01,0.00
H20,0.98,1.51,2.26,0.00,0.00,0.00
H21,-0.65,1.38,2.88,0.01,-0.01,-0.01
H22,1.37,-0.41,5.08,-0.01,0.00,0.00
H23,-1.82,1.55,-1.79,0.01,0.00,0.00
H24,-0.40,3.10,-3.18,0.00,0.01,-0.01
H25,1.01,1.93,-3.04,0.00,-0.01,0.00

**CS(=O)(=O)c1ccnc(Cl)n1**

atom,x (Å),y (Å),z (Å),Fx (eV/Å),Fy (eV/Å),Fz (eV/Å)
C1,-1.05,-0.03,-2.26,1.96,-1.33,-0.72
S2,-0.53,1.20,-1.11,0.07,-0.04,0.00
O3,-1.68,1.90,-0.64,0.00,-0.02,-0.03
O4,0.59,1.91,-1.64,0.01,0.03,0.01
C5,0.09,0.22,0.26,-0.02,-0.01,-0.02
C6,1.22,0.64,0.94,0.00,-0.02,0.02
C7,1.57,-0.15,2.03,-0.01,-0.02,0.01
N8,0.89,-1.24,2.38,0.03,0.04,-0.01
C9,-0.16,-1.53,1.63,-0.01,-0.01,-0.01
Cl10,-1.04,-2.94,2.06,-0.01,0.00,0.00
N11,-0.62,-0.86,0.58,0.01,0.00,0.02
H12,-1.47,0.53,-3.10,0.06,-0.03,-0.04
H13,-0.10,-0.66,-2.61,-2.16,1.45,0.80
H14,-1.80,-0.65,-1.79,0.06,-0.05,-0.02
H15,1.78,1.50,0.63,0.01,0.02,-0.01
H16,2.43,0.09,2.63,-0.01,0.00,0.00